Isomers (computed, gas phase, 298.15 K, ±1 kJ/mol):

**C5H7NO4S**

isomer: enthalpy above the lowest of these (kJ/mol)
- CS/C=C/C(=O)OC[N+](=O)[O-]: 0
- CS/C=C\C(=O)OC[N+](=O)[O-]: 0

**C12H20F3N**

- FC(F)(F)[C@@H]1CCCC[C@H]2CCCN[C@H]2C1: 0
- FC(F)(F)[C@@H]1CCCC[C@@H]2CCCN[C@H]2C1: 4
- FC(F)(F)[C@@H]1CCCC[C@H]2CCCN[C@@H]2C1: 6
- FC(F)(F)[C@@H]1CCCC[C@@H]2CCCN[C@@H]2C1: 15